Effects of one substituent, calculated (isolated molecules, 298.15 K, ±2 kJ/mol)

Bond dissociation enthalpy:

substituent: molecule; product; bond dissociation enthalpy (kJ/mol)
benzyl: O=CN(CBr)CCc1ccccc1; O=C[N]CCc1ccccc1 + [CH2]Br; 400
trifluoromethoxy: O=CN(CBr)COC(F)(F)F; O=C[N]COC(F)(F)F + [CH2]Br; 400
mercapto: O=CN(CS)CBr; O=C[N]CS + [CH2]Br; 390
2-thienyl: O=CN(CBr)Cc1cccs1; O=C[N]Cc1cccs1 + [CH2]Br; 401
4-pyridyl: O=CN(CBr)Cc1ccncc1; O=C[N]Cc1ccncc1 + [CH2]Br; 399

phenyl: O=C(CC(=O)c1ccccc1)c1ccccc1; O=C([CH]C(=O)c1ccccc1)c1ccccc1 + [H]; 398
mercapto: O=C(S)CC(=O)c1ccccc1; O=C(S)[CH]C(=O)c1ccccc1 + [H]; 390
H: O=CCC(=O)c1ccccc1; O=C[CH]C(=O)c1ccccc1 + [H]; 385
dihydroxyboryl: O=C(CC(=O)c1ccccc1)B(O)O; O=C([CH]C(=O)c1ccccc1)B(O)O + [H]; 379
4-pyridyl: O=C(CC(=O)c1ccncc1)c1ccccc1; O=C([CH]C(=O)c1ccncc1)c1ccccc1 + [H]; 396

Proton affinity:

substituent: molecule; product; proton affinity (kJ/mol)
methoxycarbonyl: COC(=O)c1ccnc(C2CC2)n1; COC(=O)c1ccnc(C2CC2)[nH+]1; 931
mercapto: Sc1ccnc(C2CC2)n1; Sc1ccnc(C2CC2)[nH+]1; 913
formyl: O=Cc1ccnc(C2CC2)n1; O=Cc1ccnc(C2CC2)[nH+]1; 902
acetoxy: CC(=O)Oc1ccnc(C2CC2)n1; CC(=O)Oc1ccnc(C2CC2)[nH+]1; 938
methylsulfonyl: CS(=O)(=O)c1ccnc(C2CC2)n1; CS(=O)(=O)c1ccnc(C2CC2)[nH+]1; 890